**Computed bond lengths and angles (isolated molecules, atoms numbered as in the SMILES, hydrogens last)**

**CO[C@](C)(O)C(C)=O**

bond	length (Å)
C1-O2	1.419
O2-C3	1.412
C3-C4	1.513
C3-O5	1.389
C3-C6	1.545
C6-C7	1.499
C6=O8	1.213
C1-H9	1.088
C1-H10	1.094
C1-H11	1.085
C4-H12	1.088
C4-H13	1.087
C4-H14	1.087
O5-H15	0.968
C7-H16	1.085
C7-H17	1.090
C7-H18	1.088

angle	value (degrees)
C1-O2-C3	114.2
O2-C3-C4	106.0
O2-C3-O5	112.0
O2-C3-C6	108.2
C4-C3-O5	110.0
C4-C3-C6	112.1
O5-C3-C6	108.5
C3-C6-C7	117.8
C3-C6-O8	119.2
C7-C6-O8	123.0

**CO[C@](C)(O)[C@H]1CO1**

bond	length (Å)
C1-O2	1.418
O2-C3	1.408
C3-C4	1.514
C3-O5	1.407
C3-C6	1.516
C6-C7	1.458
C7-O8	1.436
O8-C6	1.427
C1-H9	1.089
C1-H10	1.091
C1-H11	1.086
C4-H12	1.087
C4-H13	1.088
C4-H14	1.087
O5-H15	0.964
C6-H16	1.084
C7-H17	1.082
C7-H18	1.079

angle	value (degrees)
C1-O2-C3	115.0
O2-C3-C4	112.7
O2-C3-O5	111.1
O2-C3-C6	106.6
C4-C3-O5	107.0
C4-C3-C6	111.2
O5-C3-C6	108.1
C3-C6-C7	123.1
C3-C6-O8	114.2
C7-C6-O8	59.7
C6-C7-O8	59.1
C7-O8-C6	61.2

**CO[C@](C)(O)COc1ccccc1**

bond	length (Å)
C1-O2	1.417
O2-C3	1.410
C3-C4	1.515
C3-O5	1.403
C3-C6	1.522
C6-O7	1.415
O7-C8	1.362
C8:C9	1.395
C9:C10	1.384
C10:C11	1.394
C11:C12	1.386
C12:C13	1.395
C13:C8	1.391
C1-H14	1.092
C1-H15	1.086
C1-H16	1.090
C4-H17	1.088
C4-H18	1.087
C4-H19	1.087
O5-H20	0.964
C6-H21	1.092
C6-H22	1.091
C9-H23	1.081
C10-H24	1.081
C11-H25	1.080
C12-H26	1.081
C13-H27	1.079

angle	value (degrees)
C1-O2-C3	115.1
O2-C3-C4	112.6
O2-C3-O5	111.5
O2-C3-C6	104.7
C4-C3-O5	107.0
C4-C3-C6	111.0
O5-C3-C6	110.0
C3-C6-O7	106.8
C6-O7-C8	117.7
O7-C8-C9	115.6
O7-C8-C13	124.2
C9-C8-C13	120.2
C8-C9-C10	119.9
C9-C10-C11	120.5

**CO[C@](C)(O)CSC**

bond	length (Å)
C1-O2	1.417
O2-C3	1.417
C3-C4	1.517
C3-O5	1.399
C3-C6	1.529
C6-S7	1.803
S7-C8	1.803
C1-H9	1.089
C1-H10	1.091
C1-H11	1.086
C4-H12	1.087
C4-H13	1.087
C4-H14	1.088
O5-H15	0.968
C6-H16	1.089
C6-H17	1.089
C8-H18	1.088
C8-H19	1.088
C8-H20	1.084

angle	value (degrees)
C1-O2-C3	115.0
O2-C3-C4	112.2
O2-C3-O5	111.1
O2-C3-C6	104.9
C4-C3-O5	106.9
C4-C3-C6	110.8
O5-C3-C6	111.0
C3-C6-S7	114.4
C6-S7-C8	101.6

**CO[C@](C)(O)Cc1ccc(C)cc1**

bond	length (Å)
C1-O2	1.416
O2-C3	1.414
C3-C4	1.516
C3-O5	1.407
C3-C6	1.533
C6-C7	1.503
C7:C8	1.396
C8:C9	1.389
C9:C10	1.396
C10-C11	1.503
C10:C12	1.392
C12:C13	1.392
C13:C7	1.395
C1-H14	1.086
C1-H15	1.092
C1-H16	1.090
C4-H17	1.088
C4-H18	1.087
C4-H19	1.087
O5-H20	0.964
C6-H21	1.090
C6-H22	1.090
C8-H23	1.081
C9-H24	1.083
C11-H25	1.091
C11-H26	1.089
C11-H27	1.088
C12-H28	1.083
C13-H29	1.083

angle	value (degrees)
C1-O2-C3	115.3
O2-C3-C4	112.4
O2-C3-O5	110.9
O2-C3-C6	104.8
C4-C3-O5	106.2
C4-C3-C6	111.4
O5-C3-C6	111.2
C3-C6-C7	112.9
C6-C7-C8	121.5
C6-C7-C13	120.4
C8-C7-C13	118.1
C7-C8-C9	120.7
C8-C9-C10	121.2
C9-C10-C11	121.0

**CO[C@](C)(O)Cc1ccccc1**

bond	length (Å)
C1-O2	1.417
O2-C3	1.413
C3-C4	1.515
C3-O5	1.407
C3-C6	1.533
C6-C7	1.503
C7:C8	1.395
C8:C9	1.392
C9:C10	1.389
C10:C11	1.392
C11:C12	1.389
C12:C7	1.397
C1-H13	1.086
C1-H14	1.091
C1-H15	1.090
C4-H16	1.088
C4-H17	1.087
C4-H18	1.087
O5-H19	0.964
C6-H20	1.090
C6-H21	1.090
C8-H22	1.083
C9-H23	1.081
C10-H24	1.081
C11-H25	1.081
C12-H26	1.081

angle	value (degrees)
C1-O2-C3	115.3
O2-C3-C4	112.4
O2-C3-O5	110.9
O2-C3-C6	104.9
C4-C3-O5	106.3
C4-C3-C6	111.2
O5-C3-C6	111.3
C3-C6-C7	113.0
C6-C7-C8	120.3
C6-C7-C12	121.1
C8-C7-C12	118.6
C7-C8-C9	120.9
C8-C9-C10	120.0
C9-C10-C11	119.6